# Calculated conformers (isolated molecules, atoms numbered as in the SMILES, hydrogens last, machine-learned potential, ±0.1 kcal/mol)

## CCC/C(F)=N\O

conformer,shape,ΔE (kcal/mol)
1,C1-C2-C3-C4 -64°; C2-C3-C4-F5 -69°; C4-N6-O7-H15 179°,0.00
2,C1-C2-C3-C4 -178°; C2-C3-C4-F5 76°; C4-N6-O7-H15 -178°,0.19
3,C1-C2-C3-C4 -61°; C2-C3-C4-F5 95°; C4-N6-O7-H15 -178°,0.45
4,C1-C2-C3-C4 -180°; C2-C3-C4-F5 0°; C4-N6-O7-H15 180°,1.25

## NN[C@H]1C[C@@]1(NO)Sc1cc(CO)cc(/N=N/c2cn[nH]c2O)c1

conformer,shape,ΔE (kcal/mol)
1,H25-N1-N2-C3 88°; N1-N2-C3-C4 -167°; C4-C5-N6-O7 78°; C5-N6-O7-H32 -123°; C4-C5-S8-C9 152°; hydrogen bond O23-H···N16 1.88 Å,0.00
2,H25-N1-N2-C3 160°; N1-N2-C3-C4 78°; C4-C5-N6-O7 -30°; C5-N6-O7-H32 -123°; C4-C5-S8-C9 157°; hydrogen bond O23-H···N16 1.88 Å,2.04
3,H25-N1-N2-C3 85°; N1-N2-C3-C4 -176°; C4-C5-N6-O7 -145°; C5-N6-O7-H32 -122°; C4-C5-S8-C9 120°; hydrogen bond O23-H···N16 1.88 Å,2.13
4,H25-N1-N2-C3 -79°; N1-N2-C3-C4 1°; C4-C5-N6-O7 83°; C5-N6-O7-H32 -122°; C4-C5-S8-C9 153°; hydrogen bond O23-H···N16 1.88 Å,2.40
5,H25-N1-N2-C3 85°; N1-N2-C3-C4 73°; C4-C5-N6-O7 83°; C5-N6-O7-H32 48°; C4-C5-S8-C9 159°,3.70

## C=CN[C@H](C(N)=O)c1ncnc(C[N+](=O)[O-])c1C#N

conformer,shape,ΔE (kcal/mol)
1,C1-C2-N3-C4 -10°; C2-N3-C4-C5 -159°; N3-C4-C5-N6 179°; C4-C5-N6-H25 5°; N3-C4-C8-N9 -158°; hydrogen bond N6-H···N9 2.28 Å,0.00
2,C1-C2-N3-C4 13°; C2-N3-C4-C5 -164°; N3-C4-C5-N6 24°; C4-C5-N6-H25 175°; N3-C4-C8-N9 37°,0.77
3,C1-C2-N3-C4 21°; C2-N3-C4-C5 -100°; N3-C4-C5-N6 10°; C4-C5-N6-H25 180°; N3-C4-C8-N9 25°,1.04
4,C1-C2-N3-C4 -140°; C2-N3-C4-C5 -156°; N3-C4-C5-N6 22°; C4-C5-N6-H25 178°; N3-C4-C8-N9 34°,1.31
5,C1-C2-N3-C4 11°; C2-N3-C4-C5 -170°; N3-C4-C5-N6 34°; C4-C5-N6-H25 -5°; N3-C4-C8-N9 -124°,2.29